**Conformers, calculated (isolated molecules, atoms numbered as in the SMILES, hydrogens last, machine-learned potential, ±0.4 kJ/mol)**

O=C(O)/C=N/C(=O)CC(F)F

conformer: shape | energy above the lowest (kJ/mol)
1: O1-C2-O3-H12 180°; O1-C2-C4-N5 -179°; C4-N5-C6-O7 54°; N5-C6-C8-C9 160°; C6-C8-C9-F10 -69°; hydrogen bond O3-H···N5 2.10 Å | 0.0
2: O1-C2-O3-H12 0°; O1-C2-C4-N5 179°; C4-N5-C6-O7 59°; N5-C6-C8-C9 162°; C6-C8-C9-F10 173° | 3.6
3: O1-C2-O3-H12 180°; O1-C2-C4-N5 179°; C4-N5-C6-O7 67°; N5-C6-C8-C9 60°; C6-C8-C9-F10 -73°; hydrogen bond O3-H···N5 2.09 Å | 4.6
4: O1-C2-O3-H12 180°; O1-C2-C4-N5 177°; C4-N5-C6-O7 -49°; N5-C6-C8-C9 53°; C6-C8-C9-F10 58°; hydrogen bond O3-H···N5 2.10 Å | 5.5
5: O1-C2-O3-H12 0°; O1-C2-C4-N5 180°; C4-N5-C6-O7 51°; N5-C6-C8-C9 -59°; C6-C8-C9-F10 180° | 7.8

O=C(O)/C=N\C(=O)CC(F)F

1: O1-C2-O3-H12 -1°; O1-C2-C4-N5 14°; C4-N5-C6-O7 86°; N5-C6-C8-C9 -165°; C6-C8-C9-F10 -170° | 0.0
2: O1-C2-O3-H12 0°; O1-C2-C4-N5 10°; C4-N5-C6-O7 84°; N5-C6-C8-C9 75°; C6-C8-C9-F10 177° | 0.2
3: O1-C2-O3-H12 -1°; O1-C2-C4-N5 14°; C4-N5-C6-O7 88°; N5-C6-C8-C9 177°; C6-C8-C9-F10 168° | 2.1
4: O1-C2-O3-H12 -3°; O1-C2-C4-N5 162°; C4-N5-C6-O7 -85°; N5-C6-C8-C9 -168°; C6-C8-C9-F10 72° | 3.4
5: O1-C2-O3-H12 -3°; O1-C2-C4-N5 160°; C4-N5-C6-O7 -82°; N5-C6-C8-C9 158°; C6-C8-C9-F10 169° | 5.7

O=C(O)N(CCO)c1ccc([N+](=O)[O-])cc1

1: O1-C2-O3-H17 0°; O1-C2-N4-C5 2°; C2-N4-C5-C6 72°; N4-C5-C6-O7 67°; C5-C6-O7-H22 -169° | 0.0
2: O1-C2-O3-H17 -2°; O1-C2-N4-C5 0°; C2-N4-C5-C6 69°; N4-C5-C6-O7 -93°; C5-C6-O7-H22 45°; hydrogen bond O7-H···O1 1.92 Å | 2.9
3: O1-C2-O3-H17 -1°; O1-C2-N4-C5 0°; C2-N4-C5-C6 74°; N4-C5-C6-O7 70°; C5-C6-O7-H22 85° | 6.1
4: O1-C2-O3-H17 1°; O1-C2-N4-C5 -4°; C2-N4-C5-C6 -75°; N4-C5-C6-O7 179°; C5-C6-O7-H22 -77° | 7.9
5: O1-C2-O3-H17 1°; O1-C2-N4-C5 -4°; C2-N4-C5-C6 -74°; N4-C5-C6-O7 -172°; C5-C6-O7-H22 -163° | 9.2

CC(=O)Oc1ccnc(C(=O)O)n1

1: C1-C2-O4-C5 180°; C2-O4-C5-C6 38°; N8-C9-C10-O11 179°; C9-C10-O12-H19 0°; hydrogen bond O12-H···N8 1.98 Å | 0.0
2: C1-C2-O4-C5 -178°; C2-O4-C5-C6 41°; N8-C9-C10-O11 -1°; C9-C10-O12-H19 0°; hydrogen bond O12-H···N13 1.98 Å | 2.3
3: C1-C2-O4-C5 42°; C2-O4-C5-C6 -166°; N8-C9-C10-O11 177°; C9-C10-O12-H19 1°; hydrogen bond O12-H···N8 1.99 Å | 7.0
4: C1-C2-O4-C5 -179°; C2-O4-C5-C6 45°; N8-C9-C10-O11 178°; C9-C10-O12-H19 180° | 11.0
5: C1-C2-O4-C5 179°; C2-O4-C5-C6 -44°; N8-C9-C10-O11 -2°; C9-C10-O12-H19 180° | 11.5

CN(C)[C@@H]1CC(=O)N(CN)C1

1: C1-N2-C4-C5 -62°; C6-N8-C9-N10 -77°; N8-C9-N10-H23 -58° | 0.0
2: C1-N2-C4-C5 -62°; C6-N8-C9-N10 -89°; N8-C9-N10-H23 78° | 2.7
3: C1-N2-C4-C5 178°; C6-N8-C9-N10 106°; N8-C9-N10-H23 61° | 2.8
4: C1-N2-C4-C5 178°; C6-N8-C9-N10 116°; N8-C9-N10-H23 -77° | 3.4
5: C1-N2-C4-C5 -72°; C6-N8-C9-N10 85°; N8-C9-N10-H23 -61° | 6.3

CN[C@@]1(S(C)(=O)=O)SCO[C@@H]1S(N)(=O)=O

1: C1-N2-C3-S4 -179°; N2-C3-S4-C5 61°; O10-C11-S12-N13 -56°; C11-S12-N13-H26 64°; hydrogen bond N13-H···O7 2.05 Å | 0.0
2: C1-N2-C3-S4 -64°; N2-C3-S4-C5 -178°; O10-C11-S12-N13 -54°; C11-S12-N13-H26 -94°; hydrogen bond N2-H···O14 2.20 Å; hydrogen bond N13-H···O7 2.09 Å | 6.5
3: C1-N2-C3-S4 -72°; N2-C3-S4-C5 -53°; O10-C11-S12-N13 -73°; C11-S12-N13-H26 144°; hydrogen bond N13-H···O7 1.96 Å | 10.5
4: C1-N2-C3-S4 -64°; N2-C3-S4-C5 -172°; O10-C11-S12-N13 68°; C11-S12-N13-H26 -113° | 16.8
5: C1-N2-C3-S4 -178°; N2-C3-S4-C5 66°; O10-C11-S12-N13 174°; C11-S12-N13-H26 96°; hydrogen bond N13-H···O6 2.09 Å | 20.3